Tautomeric equilibria (calculated, gas phase, 298.15 K, machine-learned potential, ±1.4 kJ/mol):

tautomer A: tautomer B | ΔH (A to B) (kJ/mol) | ΔG (A to B) (kJ/mol)
Nc1nc(O)co1: NC1=NC(=O)CO1 | -59.9 | -61.7
Nc1nc(O)co1: N=C1N=C(O)CO1 | 2.3 | 3.6
Nc1nc(O)co1: N=C1NC(=O)CO1 | -55.7 | -55.2
Nc1nc(O)co1: N=c1[nH]c(O)co1 | 71.7 | 70.4